## Computed conformers (isolated molecules, atoms numbered as in the SMILES, hydrogens last, machine-learned potential, ±0.1 kcal/mol)

### CC(C)c1cc(Cc2ccccc2)ccn1

conformer: shape | energy above the lowest (kcal/mol)
- 1: C1-C2-C4-C5 120°; C5-C6-C7-C8 41°; C6-C7-C8-C9 -115° | 0.00
- 2: C1-C2-C4-C5 120°; C5-C6-C7-C8 54°; C6-C7-C8-C9 49° | 0.06
- 3: C1-C2-C4-C5 118°; C5-C6-C7-C8 136°; C6-C7-C8-C9 113° | 0.07
- 4: C1-C2-C4-C5 123°; C5-C6-C7-C8 -119°; C6-C7-C8-C9 63° | 0.12
- 5: C1-C2-C4-C5 120°; C5-C6-C7-C8 175°; C6-C7-C8-C9 93° | 0.14

### NN[C@@H](NO)SC#Cc1cc(Cl)ncc1OCc1nnns1

- 1: H23-N1-N2-C3 89°; N1-N2-C3-N4 172°; N2-C3-N4-O5 53°; C3-N4-O5-H28 113°; N2-C3-S6-C7 -32° | 0.00
- 2: H23-N1-N2-C3 -83°; N1-N2-C3-N4 178°; N2-C3-N4-O5 -80°; C3-N4-O5-H28 103°; N2-C3-S6-C7 -54° | 0.64
- 3: H23-N1-N2-C3 91°; N1-N2-C3-N4 178°; N2-C3-N4-O5 -78°; C3-N4-O5-H28 101°; N2-C3-S6-C7 -35°; hydrogen bond N2-H···N19 2.30 Å; hydrogen bond O5-H···N20 2.17 Å | 0.64
- 4: H23-N1-N2-C3 82°; N1-N2-C3-N4 167°; N2-C3-N4-O5 -54°; C3-N4-O5-H28 -122°; N2-C3-S6-C7 -65° | 2.96
- 5: H23-N1-N2-C3 -79°; N1-N2-C3-N4 178°; N2-C3-N4-O5 55°; C3-N4-O5-H28 114°; N2-C3-S6-C7 -32° | 2.99

### C=Cc1ccc2cccc(CO)c2c1

- 1: C1-C2-C3-C4 -7°; C9-C10-C11-O12 -115°; C10-C11-O12-H25 51° | 0.00
- 2: C1-C2-C3-C4 161°; C9-C10-C11-O12 -116°; C10-C11-O12-H25 50° | 0.66
- 3: C1-C2-C3-C4 1°; C9-C10-C11-O12 -1°; C10-C11-O12-H25 180° | 1.23
- 4: C1-C2-C3-C4 -2°; C9-C10-C11-O12 -114°; C10-C11-O12-H25 178° | 1.57
- 5: C1-C2-C3-C4 156°; C9-C10-C11-O12 1°; C10-C11-O12-H25 179° | 2.07

### Clc1cccc(N[C@@]23CC[C@H]2CS3)n1

- 1: C5-C6-N7-C8 -15°; C6-N7-C8-C9 86° | 0.00
- 2: C5-C6-N7-C8 165°; C6-N7-C8-C9 85° | 0.66

### NN1CC[C@@H](CO)CC1=O

- 1: H11-N1-N2-C3 -113°; C4-C5-C6-O7 -62°; C5-C6-O7-H20 -180° | 0.00
- 2: H11-N1-N2-C3 -111°; C4-C5-C6-O7 59°; C5-C6-O7-H20 176° | 0.23
- 3: H11-N1-N2-C3 -112°; C4-C5-C6-O7 -61°; C5-C6-O7-H20 -71° | 0.26
- 4: H11-N1-N2-C3 -109°; C4-C5-C6-O7 58°; C5-C6-O7-H20 81° | 0.69
- 5: H11-N1-N2-C3 122°; C4-C5-C6-O7 64°; C5-C6-O7-H20 -179° | 3.17

### C=C(CO/C=C/[Si](C)(C)C)c1ccc(OC)cc1

- 1: C1-C2-C3-O4 127°; C2-C3-O4-C5 174°; C3-O4-C5-C6 2°; C5-C6-Si7-C8 1°; C1-C2-C11-C12 154° | 0.00
- 2: C1-C2-C3-O4 8°; C2-C3-O4-C5 81°; C3-O4-C5-C6 -6°; C5-C6-Si7-C8 -123°; C1-C2-C11-C12 150° | 0.29
- 3: C1-C2-C3-O4 9°; C2-C3-O4-C5 81°; C3-O4-C5-C6 -5°; C5-C6-Si7-C8 -120°; C1-C2-C11-C12 40° | 0.33
- 4: C1-C2-C3-O4 2°; C2-C3-O4-C5 83°; C3-O4-C5-C6 -6°; C5-C6-Si7-C8 2°; C1-C2-C11-C12 -143° | 0.40
- 5: C1-C2-C3-O4 -104°; C2-C3-O4-C5 -179°; C3-O4-C5-C6 -1°; C5-C6-Si7-C8 66°; C1-C2-C11-C12 156° | 1.25